Reaction enthalpies from bond strengths (calculated, isolated molecules, 298.15 K, bond dissociation enthalpies in kJ/mol, machine-learned potential, ±2 kJ/mol):

C=Cc1cccc2cc[nH]c12 + hydrogen peroxide (OO) → Oc1cccc2cc[nH]c12 + vinyl alcohol (C=CO): ΔH -231 kJ/mol
  broken: C-C in C=Cc1cccc2cc[nH]c12 487, O-O in hydrogen peroxide (OO) 210
  formed: C-O in Oc1cccc2cc[nH]c12 469, C-O in vinyl alcohol (C=CO) 459